Conformers, computed (isolated molecules, atoms numbered as in the SMILES, hydrogens last, ±0.4 kJ/mol)

**CC(C)CCCC(=O)N=[N+]=[N-]**

{"conformer": "1", "shape": "C1-C2-C4-C5 -62°; C2-C4-C5-C6 -176°; C4-C5-C6-C7 -70°; C5-C6-C7-O8 -15°; C6-C7-N9-N10 178°", "energy_above_the_lowest_kj_per_mol": 0.0}
{"conformer": "2", "shape": "C1-C2-C4-C5 175°; C2-C4-C5-C6 -175°; C4-C5-C6-C7 70°; C5-C6-C7-O8 19°; C6-C7-N9-N10 -178°", "energy_above_the_lowest_kj_per_mol": 0.0}
{"conformer": "3", "shape": "C1-C2-C4-C5 175°; C2-C4-C5-C6 -176°; C4-C5-C6-C7 -180°; C5-C6-C7-O8 0°; C6-C7-N9-N10 180°", "energy_above_the_lowest_kj_per_mol": 0.4}
{"conformer": "4", "shape": "C1-C2-C4-C5 -57°; C2-C4-C5-C6 -55°; C4-C5-C6-C7 -62°; C5-C6-C7-O8 -26°; C6-C7-N9-N10 177°", "energy_above_the_lowest_kj_per_mol": 1.5}

**CC(C)CCCC(=O)O**

{"conformer": "1", "shape": "C1-C2-C4-C5 -175°; C2-C4-C5-C6 175°; C4-C5-C6-C7 -71°; C5-C6-C7-O8 -14°; C6-C7-O9-H23 178°", "energy_above_the_lowest_kj_per_mol": 0.0}
{"conformer": "2", "shape": "C1-C2-C4-C5 62°; C2-C4-C5-C6 177°; C4-C5-C6-C7 70°; C5-C6-C7-O8 17°; C6-C7-O9-H23 -178°", "energy_above_the_lowest_kj_per_mol": 0.1}
{"conformer": "3", "shape": "C1-C2-C4-C5 -57°; C2-C4-C5-C6 -60°; C4-C5-C6-C7 -175°; C5-C6-C7-O8 -3°; C6-C7-O9-H23 180°", "energy_above_the_lowest_kj_per_mol": 2.1}
{"conformer": "4", "shape": "C1-C2-C4-C5 -175°; C2-C4-C5-C6 175°; C4-C5-C6-C7 59°; C5-C6-C7-O8 -123°; C6-C7-O9-H23 -180°", "energy_above_the_lowest_kj_per_mol": 2.7}
{"conformer": "5", "shape": "C1-C2-C4-C5 63°; C2-C4-C5-C6 -179°; C4-C5-C6-C7 71°; C5-C6-C7-O8 14°; C6-C7-O9-H23 -178°", "energy_above_the_lowest_kj_per_mol": 3.2}

**CC(C)CCCC(C)(C)C**

{"conformer": "1", "shape": "C1-C2-C4-C5 175°; C2-C4-C5-C6 -176°; C4-C5-C6-C7 -180°; C5-C6-C7-C8 -180°", "energy_above_the_lowest_kj_per_mol": 0.0}
{"conformer": "2", "shape": "C1-C2-C4-C5 -180°; C2-C4-C5-C6 60°; C4-C5-C6-C7 174°; C5-C6-C7-C8 -62°", "energy_above_the_lowest_kj_per_mol": 1.3}
{"conformer": "3", "shape": "C1-C2-C4-C5 59°; C2-C4-C5-C6 60°; C4-C5-C6-C7 171°; C5-C6-C7-C8 177°", "energy_above_the_lowest_kj_per_mol": 1.4}
{"conformer": "4", "shape": "C1-C2-C4-C5 -63°; C2-C4-C5-C6 -175°; C4-C5-C6-C7 -96°; C5-C6-C7-C8 175°", "energy_above_the_lowest_kj_per_mol": 8.3}
{"conformer": "5", "shape": "C1-C2-C4-C5 173°; C2-C4-C5-C6 -174°; C4-C5-C6-C7 98°; C5-C6-C7-C8 -173°", "energy_above_the_lowest_kj_per_mol": 8.5}

**CC(C)CCCC(C)C**

{"conformer": "1", "shape": "C1-C2-C4-C5 -62°; C2-C4-C5-C6 -175°; C4-C5-C6-C7 -175°; C5-C6-C7-C8 175°", "energy_above_the_lowest_kj_per_mol": 0.0}
{"conformer": "2", "shape": "C1-C2-C4-C5 -58°; C2-C4-C5-C6 -60°; C4-C5-C6-C7 -171°; C5-C6-C7-C8 174°", "energy_above_the_lowest_kj_per_mol": 0.8}
{"conformer": "3", "shape": "C1-C2-C4-C5 58°; C2-C4-C5-C6 56°; C4-C5-C6-C7 56°; C5-C6-C7-C8 59°", "energy_above_the_lowest_kj_per_mol": 1.0}
{"conformer": "4", "shape": "C1-C2-C4-C5 174°; C2-C4-C5-C6 -175°; C4-C5-C6-C7 -180°; C5-C6-C7-C8 -62°", "energy_above_the_lowest_kj_per_mol": 3.3}
{"conformer": "5", "shape": "C1-C2-C4-C5 -58°; C2-C4-C5-C6 -61°; C4-C5-C6-C7 -175°; C5-C6-C7-C8 -61°", "energy_above_the_lowest_kj_per_mol": 4.6}

**CC(C)CCCC(F)(F)F**

{"conformer": "1", "shape": "C1-C2-C4-C5 63°; C2-C4-C5-C6 175°; C4-C5-C6-C7 -180°; C5-C6-C7-F8 -180°", "energy_above_the_lowest_kj_per_mol": 0.0}
{"conformer": "2", "shape": "C1-C2-C4-C5 57°; C2-C4-C5-C6 60°; C4-C5-C6-C7 175°; C5-C6-C7-F8 -60°", "energy_above_the_lowest_kj_per_mol": 1.2}
{"conformer": "3", "shape": "C1-C2-C4-C5 62°; C2-C4-C5-C6 179°; C4-C5-C6-C7 -180°; C5-C6-C7-F8 60°", "energy_above_the_lowest_kj_per_mol": 3.1}
{"conformer": "4", "shape": "C1-C2-C4-C5 175°; C2-C4-C5-C6 -168°; C4-C5-C6-C7 -68°; C5-C6-C7-F8 68°", "energy_above_the_lowest_kj_per_mol": 4.3}
{"conformer": "5", "shape": "C1-C2-C4-C5 -178°; C2-C4-C5-C6 55°; C4-C5-C6-C7 64°; C5-C6-C7-F8 171°", "energy_above_the_lowest_kj_per_mol": 4.4}

**CC(C)CCCC1CCC1**

{"conformer": "1", "shape": "C1-C2-C4-C5 -174°; C2-C4-C5-C6 174°; C4-C5-C6-C7 -179°; C5-C6-C7-C8 -69°", "energy_above_the_lowest_kj_per_mol": 0.0}
{"conformer": "2", "shape": "C1-C2-C4-C5 179°; C2-C4-C5-C6 -60°; C4-C5-C6-C7 -176°; C5-C6-C7-C8 -67°", "energy_above_the_lowest_kj_per_mol": 0.8}
{"conformer": "3", "shape": "C1-C2-C4-C5 -180°; C2-C4-C5-C6 59°; C4-C5-C6-C7 174°; C5-C6-C7-C8 -68°", "energy_above_the_lowest_kj_per_mol": 1.1}
{"conformer": "4", "shape": "C1-C2-C4-C5 -175°; C2-C4-C5-C6 178°; C4-C5-C6-C7 -69°; C5-C6-C7-C8 -66°", "energy_above_the_lowest_kj_per_mol": 2.3}
{"conformer": "5", "shape": "C1-C2-C4-C5 175°; C2-C4-C5-C6 -176°; C4-C5-C6-C7 -179°; C5-C6-C7-C8 -75°", "energy_above_the_lowest_kj_per_mol": 3.4}